Relaxed molecules: calculated positions (Å); atoms in the order of the SMILES, hydrogens last

**C[Si](C)(C)CCCN**

atom	x (Å)	y (Å)	z (Å)
C1	-0.404	-2.291	-0.654
Si2	0.378	-1.181	0.633
C3	-0.797	-0.972	2.072
C4	1.972	-1.952	1.233
C5	0.750	0.494	-0.126
C6	-0.476	1.234	-0.666
C7	-0.127	2.585	-1.281
N8	-1.249	3.347	-1.819
H9	0.249	-2.409	-1.519
H10	-1.356	-1.890	-1.004
H11	-0.594	-3.285	-0.245
H12	-1.749	-0.545	1.753
H13	-0.373	-0.313	2.833
H14	-1.008	-1.932	2.545
H15	2.449	-1.329	1.992
H16	1.795	-2.934	1.672
H17	2.681	-2.077	0.413
H18	1.250	1.114	0.625
H19	1.478	0.355	-0.932
H20	-0.977	0.624	-1.424
H21	-1.205	1.390	0.136
H22	0.370	3.203	-0.531
H23	0.596	2.436	-2.085
H24	-1.726	2.807	-2.531
H25	-1.929	3.525	-1.092

Angles: C1–Si2–C3 109°, C1–Si2–C4 109°, C1–Si2–C5 110°, C3–Si2–C4 110°, C3–Si2–C5 110°, C4–Si2–C5 109°, Si2–C5–C6 115°, C5–C6–C7 113°, C6–C7–N8 116°

**COc1ccc(CC(=O)/C=C/[S@](C)=O)cc1**

atom	x (Å)	y (Å)	z (Å)
C1	1.800	-4.667	-0.230
O2	0.770	-4.119	-1.029
C3	0.758	-2.768	-1.172
C4	1.703	-1.908	-0.622
C5	1.584	-0.534	-0.835
C6	0.546	-0.004	-1.588
C7	0.382	1.483	-1.782
C8	-0.821	1.969	-1.006
O9	-1.808	2.417	-1.552
C10	-0.737	1.835	0.477
C11	-1.755	2.207	1.251
S12	-1.650	1.989	3.004
C13	-1.867	3.732	3.404
O14	-0.253	1.635	3.330
C15	-0.396	-0.885	-2.132
C16	-0.294	-2.248	-1.933
H17	2.784	-4.464	-0.658
H18	1.759	-4.276	0.788
H19	1.627	-5.738	-0.214
H20	2.525	-2.283	-0.034
H21	2.322	0.127	-0.399
H22	1.271	2.001	-1.418
H23	0.229	1.737	-2.829
H24	0.163	1.438	0.932
H25	-2.688	2.580	0.845
H26	-2.829	4.071	3.023
H27	-1.844	3.808	4.488
H28	-1.045	4.289	2.960
H29	-1.219	-0.490	-2.714
H30	-1.018	-2.933	-2.350

Angles: C1–O2–C3 117°, O2–C3–C4 125°, O2–C3–C16 116°, C4–C3–C16 120°, C3–C4–C5 119°, C4–C5–C6 122°, C5–C6–C7 122°, C5–C6–C15 118°, C7–C6–C15 120°, C6–C7–C8 110°, C7–C8–O9 122°, C7–C8–C10 116°, O9–C8–C10 122°, C8–C10–C11 121°, C10–C11–S12 120°, C11–S12–C13 95°, C11–S12–O14 108°, C13–S12–O14 107°, C6–C15–C16 121°, C3–C16–C15 120°

**N#C[C@H]1C=C(c2ccc(N)cc2)C1**

atom	x (Å)	y (Å)	z (Å)
N1	-2.347	4.810	0.573
C2	-1.377	4.185	0.497
C3	-0.162	3.383	0.402
C4	-0.095	2.148	1.282
C5	-0.017	1.293	0.243
C6	0.118	-0.143	0.087
C7	0.194	-0.997	1.193
C8	0.330	-2.363	1.030
C9	0.395	-2.924	-0.251
N10	0.597	-4.291	-0.411
C11	0.319	-2.079	-1.359
C12	0.181	-0.709	-1.187
C13	-0.107	2.385	-0.804
H14	0.703	4.043	0.465
H15	-0.101	2.044	2.356
H16	0.146	-0.583	2.192
H17	0.394	-3.008	1.897
H18	0.285	-4.858	0.359
H19	0.291	-4.662	-1.295
H20	0.373	-2.497	-2.355
H21	0.123	-0.069	-2.058
H22	0.766	2.510	-1.444
H23	-1.011	2.379	-1.411

Angles: N1–C2–C3 179°, C2–C3–C4 117°, C2–C3–C13 115°, C4–C3–C13 86°, C3–C4–C5 94°, C4–C5–C6 136°, C4–C5–C13 94°, C6–C5–C13 130°, C5–C6–C7 122°, C5–C6–C12 120°, C7–C6–C12 118°, C6–C7–C8 121°, C7–C8–C9 121°, C8–C9–N10 120°, C8–C9–C11 119°, N10–C9–C11 121°, C9–C11–C12 120°, C6–C12–C11 121°, C3–C13–C5 86°

**CC/C=C(/CO)C1CC1**

atom	x (Å)	y (Å)	z (Å)
C1	-0.371	2.855	-0.466
C2	-0.865	1.723	0.431
C3	-1.094	0.458	-0.337
C4	-0.456	-0.712	-0.194
C5	-0.892	-1.899	-1.004
O6	-1.441	-2.926	-0.181
C7	0.642	-0.968	0.782
C8	1.991	-1.393	0.264
C9	1.822	-0.045	0.907
H10	0.592	2.606	-0.911
H11	-0.258	3.782	0.095
H12	-1.072	3.039	-1.281
H13	-1.813	2.022	0.886
H14	-0.166	1.550	1.246
H15	-1.871	0.511	-1.096
H16	-0.041	-2.363	-1.500
H17	-1.610	-1.589	-1.768
H18	-2.176	-2.541	0.301
H19	0.336	-1.467	1.692
H20	2.526	-2.160	0.802
H21	2.122	-1.410	-0.809
H22	2.244	0.112	1.887
H23	1.850	0.814	0.253

Angles: C1–C2–C3 112°, C2–C3–C4 128°, C3–C4–C5 120°, C3–C4–C7 125°, C5–C4–C7 116°, C4–C5–O6 112°, C4–C7–C8 119°, C4–C7–C9 122°, C8–C7–C9 60°, C7–C8–C9 60°, C7–C9–C8 60°

**CO/C=C/C=C\C=O**

atom	x (Å)	y (Å)	z (Å)
C1	-1.854	-2.061	0.159
O2	-0.928	-2.076	1.239
C3	-0.002	-1.110	1.231
C4	0.151	-0.131	0.317
C5	1.217	0.818	0.487
C6	1.514	1.859	-0.326
C7	0.793	2.218	-1.547
O8	-0.178	1.640	-2.003
H9	-2.516	-2.903	0.321
H10	-1.333	-2.170	-0.792
H11	-2.421	-1.130	0.156
H12	0.655	-1.196	2.087
H13	-0.494	-0.030	-0.539
H14	1.845	0.678	1.361
H15	2.352	2.494	-0.074
H16	1.196	3.099	-2.075

Angles: C1–O2–C3 116°, O2–C3–C4 127°, C3–C4–C5 119°, C4–C5–C6 127°, C5–C6–C7 126°, C6–C7–O8 126°

**NC[C@H]1C=C(c2ccc([N+](=O)[O-])cc2)C1**

atom	x (Å)	y (Å)	z (Å)
N1	1.532	-1.477	-2.997
C2	1.830	-0.106	-3.397
C3	1.382	0.883	-2.334
C4	-0.047	0.775	-1.843
C5	0.310	0.506	-0.571
C6	-0.410	0.260	0.668
C7	-1.811	0.290	0.712
C8	-2.487	0.056	1.896
C9	-1.747	-0.208	3.042
N10	-2.457	-0.452	4.301
O11	-1.786	-0.677	5.298
O12	-3.679	-0.416	4.279
C13	-0.363	-0.246	3.036
C14	0.300	-0.010	1.840
C15	1.797	0.565	-0.861
H16	0.532	-1.618	-2.937
H17	1.881	-2.129	-3.686
H18	2.911	-0.019	-3.520
H19	1.373	0.182	-4.352
H20	1.658	1.893	-2.647
H21	-1.001	0.882	-2.342
H22	-2.368	0.502	-0.190
H23	-3.564	0.076	1.951
H24	0.169	-0.454	3.951
H25	1.381	-0.037	1.811
H26	2.324	-0.381	-0.753
H27	2.339	1.364	-0.355

Angles: N1–C2–C3 111°, C2–C3–C4 117°, C2–C3–C15 117°, C4–C3–C15 86°, C3–C4–C5 94°, C4–C5–C6 135°, C4–C5–C15 94°, C6–C5–C15 131°, C5–C6–C7 121°, C5–C6–C14 120°, C7–C6–C14 119°, C6–C7–C8 121°, C7–C8–C9 119°, C8–C9–N10 119°, C8–C9–C13 122°, N10–C9–C13 119°, C9–N10–O11 118°, C9–N10–O12 118°, O11–N10–O12 125°, C9–C13–C14 118°, C6–C14–C13 121°, C3–C15–C5 86°

**CC(=O)C[C@@H]1CC[C@H](O)CC1**

atom	x (Å)	y (Å)	z (Å)
C1	1.171	-2.161	-3.189
C2	0.754	-0.921	-2.440
O3	1.117	0.182	-2.786
C4	-0.159	-1.136	-1.251
C5	-0.344	0.083	-0.363
C6	0.941	0.424	0.389
C7	0.750	1.642	1.285
C8	-0.406	1.458	2.259
O9	-0.141	0.403	3.186
C10	-1.682	1.081	1.527
C11	-1.483	-0.135	0.630
H12	0.295	-2.746	-3.471
H13	1.737	-1.889	-4.074
H14	1.781	-2.790	-2.540
H15	0.214	-1.985	-0.671
H16	-1.123	-1.462	-1.659
H17	-0.595	0.932	-1.007
H18	1.226	-0.435	1.003
H19	1.749	0.610	-0.318
H20	1.666	1.855	1.843
H21	0.546	2.522	0.670
H22	-0.570	2.389	2.811
H23	0.679	0.606	3.639
H24	-1.992	1.937	0.921
H25	-2.468	0.896	2.259
H26	-2.409	-0.354	0.094
H27	-1.257	-1.005	1.251

Angles: C1–C2–O3 122°, C1–C2–C4 116°, O3–C2–C4 122°, C2–C4–C5 115°, C4–C5–C6 111°, C4–C5–C11 111°, C6–C5–C11 110°, C5–C6–C7 111°, C6–C7–C8 112°, C7–C8–O9 111°, C7–C8–C10 111°, O9–C8–C10 107°, C8–C10–C11 112°, C5–C11–C10 111°

**C=C[C@H]1CC[C@@H]1C(=O)O**

atom	x (Å)	y (Å)	z (Å)
C1	0.853	2.341	-1.360
C2	0.158	1.747	-0.390
C3	0.469	0.405	0.163
C4	0.574	0.219	1.695
C5	-0.094	-1.160	1.528
C6	-0.662	-0.669	0.178
C7	-0.660	-1.631	-0.966
O8	0.269	-2.335	-1.268
O9	-1.818	-1.624	-1.657
H10	0.588	3.323	-1.725
H11	1.708	1.856	-1.811
H12	-0.697	2.258	0.044
H13	1.344	-0.026	-0.325
H14	1.566	0.265	2.138
H15	-0.083	0.919	2.212
H16	-0.811	-1.484	2.278
H17	0.642	-1.941	1.354
H18	-1.639	-0.202	0.289
H19	-1.706	-2.257	-2.378

Angles: C1–C2–C3 124°, C2–C3–C4 119°, C2–C3–C6 118°, C4–C3–C6 88°, C3–C4–C5 88°, C4–C5–C6 88°, C3–C6–C5 88°, C3–C6–C7 116°, C5–C6–C7 118°, C6–C7–O8 125°, C6–C7–O9 113°, O8–C7–O9 122°